**Calculated heats of reaction (gas phase, 298.15 K, ±0.03 eV)**

| reaction | ΔH (eV) | Gibbs energy of reaction (eV) | log10 K |
| --- | --- | --- | --- |
| CC#CCC(N)(O)SC + OO → CC#CCC(N)(O)S(C)=O + O | -2.392 | -2.315 | 39.1 |
| COC1CCC(C)C(Cc2ccccc2)C1 + ClCl → COC1CCC(C)C(Cc2cccc(Cl)c2)C1 + Cl | -1.210 | -1.184 | 20.0 |
| O=C(CS)OP(=O)(O)O + ClCl → O=C(OP(=O)(O)O)C(S)Cl + Cl | -1.022 | -0.985 | 16.6 |
| OCOC=CC(F)(F)F + C → C=COCO + CC(F)(F)F | 0.019 | -0.037 | 0.6 |
| CCCNC(=O)c1cccc(O)c1 + C → CC + CCNC(=O)c1cccc(O)c1 | 0.123 | 0.084 | -1.4 |
| CC(=O)OCCCC(C)C + O → CC(=O)O + CC(C)CCCO | 0.205 | 0.138 | -2.3 |
| C#CN1C=CCC1 + Br → C#CN1CCCC1Br | -0.792 | -0.340 | 5.7 |
| Sc1ccc2cc(C3CC3)oc2c1 + ClCl → Sc1ccc2cc(C3CC3)oc2c1Cl + Cl | -1.185 | -1.143 | 19.3 |
| C=CC(C#N)CCO → C=CC(C#N)CC=O + [H][H] | 0.803 | 0.435 | -7.4 |
| O=C(C=CC(O)S)[N+](=O)[O-] + C → C=CC(O)S + CC(=O)[N+](=O)[O-] | 0.187 | 0.083 | -1.4 |
| C[Si](C)(C)C1COO1 + ClCl → C[Si](C)(C)C1(Cl)COO1 + Cl | -1.518 | -1.480 | 25.0 |
| CC(=O)CC=NCC(C)C + ClCl → CC(=O)CC=NCC(C)(C)Cl + Cl | -1.455 | -1.416 | 23.9 |